**Effects of one substituent (calculated, isolated molecules, 298.15 K, from a machine-learned potential, ±0.5 kcal/mol)**

Bond dissociation enthalpy

{"substituent": "ethyl", "molecule": "CCc1ccc(CO)[nH]1", "product": "CCc1c[c]c(CO)[nH]1 + [H]", "bond_dissociation_enthalpy_kcal_per_mol": 119.2}
{"substituent": "chloro", "molecule": "OCc1ccc(Cl)[nH]1", "product": "OCc1[c]cc(Cl)[nH]1 + [H]", "bond_dissociation_enthalpy_kcal_per_mol": 119.4}
{"substituent": "aminomethyl", "molecule": "NCc1ccc(CO)[nH]1", "product": "NCc1c[c]c(CO)[nH]1 + [H]", "bond_dissociation_enthalpy_kcal_per_mol": 119.1}
{"substituent": "isopropyl", "molecule": "CC(C)c1ccc(CO)[nH]1", "product": "CC(C)c1c[c]c(CO)[nH]1 + [H]", "bond_dissociation_enthalpy_kcal_per_mol": 119.2}
{"substituent": "acetamido", "molecule": "CC(=O)Nc1ccc(CO)[nH]1", "product": "CC(=O)Nc1c[c]c(CO)[nH]1 + [H]", "bond_dissociation_enthalpy_kcal_per_mol": 119.5}
{"substituent": "methyl", "molecule": "Cc1ccc(CO)[nH]1", "product": "Cc1c[c]c(CO)[nH]1 + [H]", "bond_dissociation_enthalpy_kcal_per_mol": 119.2}
{"substituent": "ethynyl", "molecule": "C#Cc1ccc(CO)[nH]1", "product": "C#Cc1c[c]c(CO)[nH]1 + [H]", "bond_dissociation_enthalpy_kcal_per_mol": 119.6}
{"substituent": "cyano", "molecule": "N#Cc1ccc(CO)[nH]1", "product": "N#Cc1c[c]c(CO)[nH]1 + [H]", "bond_dissociation_enthalpy_kcal_per_mol": 120.1}
{"substituent": "H", "molecule": "OCc1ccc[nH]1", "product": "OCc1[c]cc[nH]1 + [H]", "bond_dissociation_enthalpy_kcal_per_mol": 119.3}
{"substituent": "tert-butyl", "molecule": "CC(C)(C)c1ccc(CO)[nH]1", "product": "CC(C)(C)c1c[c]c(CO)[nH]1 + [H]", "bond_dissociation_enthalpy_kcal_per_mol": 119.1}
{"substituent": "fluoro", "molecule": "OCc1ccc(F)[nH]1", "product": "OCc1[c]cc(F)[nH]1 + [H]", "bond_dissociation_enthalpy_kcal_per_mol": 119.4}
{"substituent": "amino", "molecule": "Nc1ccc(CO)[nH]1", "product": "Nc1c[c]c(CO)[nH]1 + [H]", "bond_dissociation_enthalpy_kcal_per_mol": 118.9}

{"substituent": "nitro", "molecule": "O=C(CCF)OC(=O)C[N+](=O)[O-]", "product": "O=[C]CCF + [O]C(=O)C[N+](=O)[O-]", "bond_dissociation_enthalpy_kcal_per_mol": 92.9}
{"substituent": "aminomethyl", "molecule": "NCCC(=O)OC(=O)CCF", "product": "NCCC([O])=O + O=[C]CCF", "bond_dissociation_enthalpy_kcal_per_mol": 90.9}
{"substituent": "chloromethyl", "molecule": "O=C(CCF)OC(=O)CCCl", "product": "O=[C]CCF + [O]C(=O)CCCl", "bond_dissociation_enthalpy_kcal_per_mol": 91.1}
{"substituent": "methyl", "molecule": "CCC(=O)OC(=O)CCF", "product": "CCC([O])=O + O=[C]CCF", "bond_dissociation_enthalpy_kcal_per_mol": 90.7}
{"substituent": "bromo", "molecule": "O=C(CBr)OC(=O)CCF", "product": "[O]C(=O)CBr + O=[C]CCF", "bond_dissociation_enthalpy_kcal_per_mol": 91.2}
{"substituent": "benzyl", "molecule": "O=C(CCF)OC(=O)CCc1ccccc1", "product": "O=[C]CCF + [O]C(=O)CCc1ccccc1", "bond_dissociation_enthalpy_kcal_per_mol": 90.9}
{"substituent": "H", "molecule": "CC(=O)OC(=O)CCF", "product": "CC([O])=O + O=[C]CCF", "bond_dissociation_enthalpy_kcal_per_mol": 89.8}
{"substituent": "silyl", "molecule": "O=C(C[SiH3])OC(=O)CCF", "product": "[O]C(=O)C[SiH3] + O=[C]CCF", "bond_dissociation_enthalpy_kcal_per_mol": 90.1}
{"substituent": "methylsulfonyl", "molecule": "CS(=O)(=O)CC(=O)OC(=O)CCF", "product": "CS(=O)(=O)CC([O])=O + O=[C]CCF", "bond_dissociation_enthalpy_kcal_per_mol": 93.0}

Oxime formation with NO

{"substituent": "4-chlorophenyl", "molecule": "N#CCC(O)C(=O)Cc1ccc(Cl)cc1", "product": "N#CCC(O)C(Cc1ccc(Cl)cc1)=NO + O", "reaction_enthalpy_kcal_per_mol": -9.7}
{"substituent": "nitro", "molecule": "N#CCC(O)C(=O)C[N+](=O)[O-]", "product": "N#CCC(O)C(C[N+](=O)[O-])=NO + O", "reaction_enthalpy_kcal_per_mol": -14.9}
{"substituent": "H", "molecule": "CC(=O)C(O)CC#N", "product": "CC(=NO)C(O)CC#N + O", "reaction_enthalpy_kcal_per_mol": -10.2}
{"substituent": "methoxycarbonyl", "molecule": "COC(=O)CC(=O)C(O)CC#N", "product": "COC(=O)CC(=NO)C(O)CC#N + O", "reaction_enthalpy_kcal_per_mol": -11.9}
{"substituent": "allyl", "molecule": "C=CCCC(=O)C(O)CC#N", "product": "C=CCCC(=NO)C(O)CC#N + O", "reaction_enthalpy_kcal_per_mol": -8.5}
{"substituent": "4-methoxyphenyl", "molecule": "COc1ccc(CC(=O)C(O)CC#N)cc1", "product": "COc1ccc(CC(=NO)C(O)CC#N)cc1 + O", "reaction_enthalpy_kcal_per_mol": -10.1}
{"substituent": "difluoromethyl", "molecule": "N#CCC(O)C(=O)CC(F)F", "product": "N#CCC(O)C(CC(F)F)=NO + O", "reaction_enthalpy_kcal_per_mol": -10.5}